# Reaction thermochemistry, computed (isolated molecules, 298.15 K, ±3 kJ/mol)

| reaction | heat of reaction (kJ/mol) | ΔG (kJ/mol) |
| --- | --- | --- |
| O=C(O)C(CO)CC1CC1 + methane (C) → ethylcyclopropane (CCC1CC1) + O=C(O)CCO | 13 | 3 |
| O=C(O)C(COc1ccccc1)C(F)F + methane (C) → CC(COc1ccccc1)C(F)F + formic acid (O=CO) | 23 | 14 |
| O=C(O)C(C[N+](=O)[O-])c1ccco1 + methanol (CO) → COC(=O)C(C[N+](=O)[O-])c1ccco1 + water (O) | -24 | -18 |
| O=C(O)C(C[SiH3])c1ccncc1 + chlorine (ClCl) → O=C(O)C(C[SiH3])c1ccnc(Cl)c1 + hydrogen chloride (Cl) | -129 | -126 |
| O=C(O)C(Cc1ccc(Cl)cc1)C1CO1 + nitric acid (O[N+](=O)[O-]) → O=C(O)C(Cc1ccc(Cl)cc1[N+](=O)[O-])C1CO1 + water (O) | -106 | -97 |
| O=C(O)C(Cc1ccc([N+](=O)[O-])cc1)C(F)F + methanol (CO) → COC(=O)C(Cc1ccc([N+](=O)[O-])cc1)C(F)F + water (O) | -25 | -19 |
| O=C(O)C(Cc1ccc([N+](=O)[O-])cc1)C1CC1 + chlorine (ClCl) → O=C(O)C(Cc1ccc([N+](=O)[O-])cc1Cl)C1CC1 + hydrogen chloride (Cl) | -122 | -118 |
| O=C(O)C(Cc1cccs1)C(F)(F)F + methanol (CO) → COC(=O)C(Cc1cccs1)C(F)(F)F + water (O) | -25 | -19 |
| O=C(O)C(Cc1ccncc1)c1ccccc1 + methylamine (CN) → CNC(=O)C(Cc1ccncc1)c1ccccc1 + water (O) | -33 | -31 |
| O=C(O)C(Cl)CB(O)O + water (O) → O=C(O)C(O)CB(O)O + hydrogen chloride (Cl) | -1 | 4 |
| O=C(O)C(Cl)CC(F)(F)F → FC(F)(F)CCCl + carbon dioxide (O=C=O) | -48 | -95 |
| O=C(O)C(S)Cc1cccs1 + methane (C) → 2-ethylthiophene (CCc1cccs1) + O=C(O)CS | 23 | 10 |